Reaction enthalpies from bond strengths, calculated (gas phase, 298.15 K, bond dissociation enthalpies in kcal/mol, ±0.6 kcal/mol)

CC(C)c1cccc(C(=O)OCC(N)=O)c1 + Br (hydrogen bromide) → CC(C)c1cccc(Br)c1 + NC(=O)COC=O: ΔH 13.6 kcal/mol
  broken: C-C in CC(C)c1cccc(C(=O)OCC(N)=O)c1 108.1, Br-H in Br (hydrogen bromide) 87.2
  formed: C-Br in CC(C)c1cccc(Br)c1 82.2, C-H in NC(=O)COC=O 99.5